# Effects of one substituent, computed (gas phase, 298.15 K, ±2 kJ/mol)

## Addition of bromine to the C=C bond with BrBr

substituent: molecule | product | reaction enthalpy (kJ/mol)
4-(trifluoromethyl)phenyl: CC(=O)NC1C=C1c1ccc(C(F)(F)F)cc1 | CC(=O)NC1C(Br)C1(Br)c1ccc(C(F)(F)F)cc1 | -169.0
tert-butyl: CC(=O)NC1C=C1C(C)(C)C | CC(=O)NC1C(Br)C1(Br)C(C)(C)C | -171.9
cyclobutyl: CC(=O)NC1C=C1C1CCC1 | CC(=O)NC1C(Br)C1(Br)C1CCC1 | -184.4
silyl: CC(=O)NC1C=C1[SiH3] | CC(=O)NC1C(Br)C1([SiH3])Br | -178.2
H: CC(=O)NC1C=C1 | CC(=O)NC1C(Br)C1Br | -191.6
benzyl: CC(=O)NC1C=C1Cc1ccccc1 | CC(=O)NC1C(Br)C1(Br)Cc1ccccc1 | -182.9

## Bond dissociation enthalpy

substituent: molecule | product | bond dissociation enthalpy (kJ/mol)
methoxymethyl: COCC1CN1[N+](=O)[O-] | COCC1[CH]N1[N+](=O)[O-] + [H] | 445.8
vinyl: C=CC1CN1[N+](=O)[O-] | C=CC1[CH]N1[N+](=O)[O-] + [H] | 446.6
cyclobutyl: O=[N+]([O-])N1CC1C1CCC1 | O=[N+]([O-])N1[CH]C1C1CCC1 + [H] | 449.9
allyl: C=CCC1CN1[N+](=O)[O-] | C=CCC1[CH]N1[N+](=O)[O-] + [H] | 447.1
H: O=[N+]([O-])N1CC1 | O=[N+]([O-])N1[CH]C1 + [H] | 447.6
cyanomethyl: N#CCC1CN1[N+](=O)[O-] | N#CCC1[CH]N1[N+](=O)[O-] + [H] | 451.0
acetamido: CC(=O)NC1CN1[N+](=O)[O-] | CC(=O)NC1[CH]N1[N+](=O)[O-] + [H] | 446.8

substituent: molecule | product | bond dissociation enthalpy (kJ/mol)
vinyl: C=CC(CC(C)=O)(OC)OC | [CH2]OC(C=C)(CC(C)=O)OC + [H] | 402.2
ethyl: CCC(CC(C)=O)(OC)OC | [CH2]OC(CC)(CC(C)=O)OC + [H] | 402.0
4-methylphenyl: COC(CC(C)=O)(OC)c1ccc(C)cc1 | [CH2]OC(CC(C)=O)(OC)c1ccc(C)cc1 + [H] | 407.5
H: COC(CC(C)=O)OC | [CH2]OC(CC(C)=O)OC + [H] | 402.8
ethynyl: C#CC(CC(C)=O)(OC)OC | C#CC(CC(C)=O)(O[CH2])OC + [H] | 411.3
4-methoxyphenyl: COc1ccc(C(CC(C)=O)(OC)OC)cc1 | [CH2]OC(CC(C)=O)(OC)c1ccc(OC)cc1 + [H] | 406.9